Enthalpies of homolysis, computed (isolated molecules, 298.15 K, machine-learned potential, ±2 kJ/mol)

COc1cnc(OC)cn1

bond: radicals formed | enthalpy of homolysis (kJ/mol)
C-O: methyl radical ([CH3]) + COc1cnc([O])cn1 | 277
C-O: methoxy radical (C[O]) + COc1cn[c]cn1 | 432
C-H: [CH2]Oc1cnc(OC)cn1 + hydrogen atom ([H]) | 411
C-H: COc1[c]nc(OC)cn1 + hydrogen atom ([H]) | 454

COc1cnc(S(C)(=O)=O)cn1

C-O: methyl radical ([CH3]) + CS(=O)(=O)c1cnc([O])cn1 | 320
C-O: methoxy radical (C[O]) + CS(=O)(=O)c1cn[c]cn1 | 444
C-S: COc1cn[c]cn1 + C[S](=O)=O | 327
C-S: COc1cnc([S](=O)=O)cn1 + methyl radical ([CH3]) | 306
C-H: [CH2]Oc1cnc(S(C)(=O)=O)cn1 + hydrogen atom ([H]) | 415
C-H: COc1[c]nc(S(C)(=O)=O)cn1 + hydrogen atom ([H]) | 455
C-H: [CH2]S(=O)(=O)c1cnc(OC)cn1 + hydrogen atom ([H]) | 438
C-H: COc1cnc(S(C)(=O)=O)[c]n1 + hydrogen atom ([H]) | 464

COc1cnc(SC)cn1

C-O: methyl radical ([CH3]) + CSc1cnc([O])cn1 | 276
C-O: methoxy radical (C[O]) + CSc1cn[c]cn1 | 434
C-S: COc1cn[c]cn1 + C[S] | 354
C-S: COc1cnc([S])cn1 + methyl radical ([CH3]) | 291
C-H: [CH2]Oc1cnc(SC)cn1 + hydrogen atom ([H]) | 412
C-H: COc1[c]nc(SC)cn1 + hydrogen atom ([H]) | 452
C-H: [CH2]Sc1cnc(OC)cn1 + hydrogen atom ([H]) | 395
C-H: COc1cnc(SC)[c]n1 + hydrogen atom ([H]) | 452